# Calculated conformers of C=Cc1cnc2cc(C=O)nnc2c1C (gas phase, atoms numbered as in the SMILES, hydrogens last, from a machine-learned potential, ±0.4 kJ/mol)

conformer,shape,energy above the lowest (kJ/mol)
1,C1-C2-C3-C4 26°; C7-C8-C9-O10 0°,0.0
2,C1-C2-C3-C4 145°; C7-C8-C9-O10 0°,4.5
3,C1-C2-C3-C4 26°; C7-C8-C9-O10 178°,17.3
4,C1-C2-C3-C4 146°; C7-C8-C9-O10 -179°,21.9